**Reaction enthalpies from bond strengths (computed, gas phase, 298.15 K, bond dissociation enthalpies in kJ/mol, from a machine-learned potential, ±2 kJ/mol)**

C#CN1CCC(CC)C1 + chlorine, ClCl -> C#CN1CCC(C(C)Cl)C1 + hydrogen chloride, Cl; broken C-H in C#CN1CCC(CC)C1 414, Cl-Cl in chlorine, ClCl 242; formed C-Cl in C#CN1CCC(C(C)Cl)C1 357, H-Cl in hydrogen chloride, Cl 431; ΔH 656 - 788 = -132 kJ/mol

C#CN1CCC(Cl)C1 + chlorine, ClCl -> hydrogen chloride, Cl + C#CN1CCC(Cl)C1Cl; broken H-C in C#CN1CCC(Cl)C1 367, Cl-Cl in chlorine, ClCl 242; formed H-Cl in hydrogen chloride, Cl 431, C-Cl in C#CN1CCC(Cl)C1Cl 317; ΔH 609 - 748 = -139 kJ/mol